## Bonds broken and formed (calculated, gas phase, 298.15 K, bond dissociation enthalpies in kcal/mol, from a machine-learned potential, ±0.5 kcal/mol)

Nc1coc(N)n1 + methane, C → Cc1coc(N)n1 + ammonia, N; broken C-N in Nc1coc(N)n1 110.0, C-H in methane, C 104.7; formed C-C in Cc1coc(N)n1 111.5, N-H in ammonia, N 107.2; ΔH 214.7 - 218.7 = -4.0 kcal/mol